## Computed isomers (isolated molecules, 298.15 K)

### C14H19N5 (±0.013 eV)

isomer	enthalpy above the lowest of these (eV)
CCN1CCC[C@H](/N=C/c2cc3c[nH]cc3nn2)C1	0.000
CCN1CCC[C@H](/N=C\c2cc3c[nH]cc3nn2)C1	0.312

### C7H10FN3OS (±0.02 eV)

isomer	enthalpy above the lowest of these (eV)
NN[C@H]1OCc2csc(N)c2[C@H]1F	0.000
C[C@]1(C#N)[C@H](N/C=N\O)CS[C@@H]1F	0.340
CCO/N=C/c1nc(F)[nH]c1SC	0.550
O/N=C\NNCCc1ccc(F)s1	1.725

### C10H16O2 (±0.01 eV)

isomer	enthalpy above the lowest of these (eV)
C=C(/C=C/C(C)(C)C)C(=O)OC	0.000
C=C(/C=C\C(C)(C)C)C(=O)OC	0.245

### C16H21BFNO4 (±0.014 eV)

isomer	enthalpy above the lowest of these (eV)
C=Cc1cccc(/C=C(\CCO)OB(O)[C@]2(O)C[C@@H]2NC)c1F	0.000
C=Cc1cccc(/C=C(/CCO)OB(O)[C@]2(O)C[C@@H]2NC)c1F	0.006
C=Cc1cccc(/C=C(/CCO)OB(O)[C@]2(O)C[C@H]2NC)c1F	0.067
C=Cc1cccc(/C=C(\CCO)OB(O)[C@]2(O)C[C@H]2NC)c1F	0.339

### C7H10O4S (±0.01 eV)

isomer	enthalpy above the lowest of these (eV)
C=C/C=C/C(=O)OCS(C)(=O)=O	0.000
C=C/C=C\C(=O)OCS(C)(=O)=O	0.071

### C6H12O4 (±0.009 eV)

isomer	enthalpy above the lowest of these (eV)
CO[C@](O)(CCO)[C@H]1CO1	0.000
CO[C@](O)(CCO)[C@@H]1CO1	0.020